Relaxed molecules, calculated positions (bohr). Atoms in the order of the SMILES, hydrogens last

{"atoms": ["C", "C", "O", "C", "C", "O", "C", "O", "C", "C", "C", "O", "H", "H", "H", "H", "H", "H", "H", "H", "H", "H", "H", "H", "H", "H"],
 "positions": [[-1.221, 7.285, -1.807], [0.155, 5.588, 0.008], [1.356, 6.436, 1.776], [-0.048, 2.779, -0.458], [1.866, 1.275, 1.066], [1.413, 1.487, 3.694], [1.846, -1.53, 0.441], [2.493, -1.742, -2.149], [-0.669, -2.811, 1.01], [-0.429, -5.628, 0.843], [-2.227, -7.184, -0.558], [0.195, -6.61, -1.626], [-0.41, 7.074, -3.688], [-1.079, 9.239, -1.198], [-3.199, 6.723, -1.934], [-1.972, 2.219, 0.051], [0.18, 2.394, -2.471], [3.755, 1.98, 0.606], [1.628, 3.251, 4.084], [3.307, -2.404, 1.624], [2.062, -3.427, -2.686], [-2.089, -2.158, -0.336], [-1.273, -2.289, 2.911], [0.645, -6.531, 2.338], [-2.483, -9.149, -0.058], [-3.807, -6.271, -1.484]]}

SMILES: CC(=O)C[C@@H](O)[C@H](O)C[C@H]1CO1


{"atoms": ["N", "C", "C", "C", "O", "C", "C", "O", "C", "C", "C", "H", "H", "H", "H", "H", "H", "H", "H", "H"],
 "positions": [[-1.038, 0.136, -5.825], [-1.496, 1.841, -4.54], [-1.958, 3.973, -2.852], [0.135, 4.37, -0.899], [0.482, 6.45, -0.04], [1.67, 2.105, -0.091], [0.051, -0.002, 0.986], [-2.208, 0.266, 1.295], [1.382, -2.368, 1.63], [0.272, -3.952, 3.739], [-0.038, -4.804, 1.086], [-3.691, 3.613, -1.8], [-2.176, 5.71, -3.928], [3.038, 2.707, 1.327], [2.717, 1.354, -1.707], [3.407, -2.38, 1.379], [-1.362, -3.15, 4.659], [1.601, -4.933, 4.934], [-1.871, -4.565, 0.228], [1.079, -6.371, 0.419]]}

SMILES: N#CCC(=O)CC(=O)C1CC1


{"atoms": ["C", "O", "C", "O", "C", "C", "C", "O", "O", "C", "H", "H", "H", "H", "H", "H", "H", "H", "H", "H", "H", "H", "H", "H"],
 "positions": [[-3.74, -3.156, -2.321], [-1.757, -1.457, -2.929], [-0.371, -0.533, -0.895], [0.189, -2.566, 0.69], [-1.773, 1.609, 0.454], [-0.998, 2.162, 3.178], [1.716, 3.015, 3.549], [3.487, 1.063, 2.995], [1.842, 0.522, -1.921], [3.238, -1.15, -3.521], [-3.008, -4.893, -1.505], [-5.091, -2.312, -1.011], [-4.692, -3.558, -4.093], [1.257, -1.909, 2.026], [-3.77, 1.109, 0.447], [-1.561, 3.287, -0.723], [-1.335, 0.497, 4.35], [-2.239, 3.646, 3.902], [2.02, 3.529, 5.517], [2.112, 4.679, 2.389], [3.65, 1.043, 1.175], [3.479, -2.986, -2.625], [2.284, -1.379, -5.324], [5.066, -0.263, -3.801]]}

SMILES: COC(O)(CCCO)OC


{"atoms": ["O", "N", "O", "C", "C", "C", "C", "C", "C", "C", "C", "F", "C", "C", "C", "C", "H", "H", "H", "H", "H", "H", "H", "H"],
 "positions": [[7.491, 5.611, -2.926], [5.571, 6.194, -1.781], [5.056, 8.333, -1.077], [3.756, 4.179, -1.207], [1.565, 4.784, 0.094], [-0.138, 2.868, 0.637], [0.335, 0.375, -0.11], [-1.489, -1.655, 0.479], [-4.088, -1.22, 0.315], [-5.817, -3.12, 0.856], [-4.908, -5.464, 1.571], [-6.562, -7.308, 2.098], [-2.352, -5.969, 1.762], [-0.65, -4.05, 1.206], [2.567, -0.157, -1.421], [4.291, 1.735, -1.978], [1.233, 6.708, 0.674], [-1.83, 3.299, 1.694], [-4.772, 0.609, -0.284], [-7.828, -2.813, 0.715], [-1.726, -7.821, 2.349], [1.353, -4.409, 1.387], [2.934, -2.065, -2.05], [6.011, 1.352, -3.001]]}

SMILES: O=[N+]([O-])c1ccc(-c2ccc(F)cc2)cc1